Proton affinities, calculated (gas phase, 298.15 K, machine-learned potential, ±0.5 kcal/mol)

CCC(N)C(=O)NCCO

ion formed,atom,proton affinity (kcal/mol)
CCC(N)C(=[OH+])NCCO,O,228.6
CCC([NH3+])C(=O)NCCO,N,227.2

CCC(N)C(=O)NCF

ion formed,atom,proton affinity (kcal/mol)
CCC([NH3+])C(=O)NCF,N,219.4
CCC(N)C(=[OH+])NCF,O,215.0

CCC(N)C(=O)NCN(C)C

ion formed,atom,proton affinity (kcal/mol)
CCC(N)C(=O)NC[NH+](C)C,N,236.6
CCC([NH3+])C(=O)NCN(C)C,N,228.0

CCC(N)C(=O)NCS

ion formed,atom,proton affinity (kcal/mol)
CCC([NH3+])C(=O)NCS,N,221.4
CCC(N)C(=[OH+])NCS,O,218.7

CCC(N)C(=O)NCS(C)(=O)=O

ion formed,atom,proton affinity (kcal/mol)
CCC([NH3+])C(=O)NCS(C)(=O)=O,N,221.8
CCC(N)C(=[OH+])NCS(C)(=O)=O,O,217.1

CCC(N)C(=O)NCSC

ion formed,atom,proton affinity (kcal/mol)
CCC([NH3+])C(=O)NCSC,N,222.8
CCC(N)C(=[OH+])NCSC,O,221.3

CCC(N)C(=O)NCc1ccncc1

ion formed,atom,proton affinity (kcal/mol)
CCC(N)C(=O)NCc1cc[nH+]cc1,N,230.6
CCC([NH3+])C(=O)NCc1ccncc1,N,221.8
CCC(N)C(=[OH+])NCc1ccncc1,O,220.5

CCCNC(=O)C(C)N

ion formed,atom,proton affinity (kcal/mol)
CCCNC(=O)C(C)[NH3+],N,224.0
CCCNC(=[OH+])C(C)N,O,223.9

CCCNC(=O)C(N)Br

ion formed,atom,proton affinity (kcal/mol)
CCCNC(=[OH+])C(N)Br,O,215.2
CCCNC(=O)C([NH3+])Br,N,211.9

CCCNC(=O)C(N)C(C)(C)C

ion formed,atom,proton affinity (kcal/mol)
CCCNC(=O)C([NH3+])C(C)(C)C,N,227.7
CCCNC(=[OH+])C(N)C(C)(C)C,O,226.5

CCCNC(=O)C(N)C(C)C

ion formed,atom,proton affinity (kcal/mol)
CCCNC(=O)C([NH3+])C(C)C,N,226.9
CCCNC(=[OH+])C(N)C(C)C,O,225.7

CCCNC(=O)C(N)C(F)(F)F

ion formed,atom,proton affinity (kcal/mol)
CCCNC(=[OH+])C(N)C(F)(F)F,O,216.1
CCCNC(=O)C([NH3+])C(F)(F)F,N,214.0